Bond dissociation enthalpies of C=CC(C)(C)CC, calculated (isolated molecules, 298.15 K, ±0.4 kcal/mol):

bond,radicals formed,bond dissociation enthalpy (kcal/mol)
C-H,[CH]=CC(C)(C)CC + [H],110.6
C-H,C=[C]C(C)(C)CC + [H],107.6
C-H,[CH2]C(C)(C=C)CC + [H],102.6
C-H,[CH2]CC(C)(C)C=C + [H],100.8
C-H,C=CC(C)(C)[CH]C + [H],99.1
C-C,[CH]=C + CC[C](C)C,97.6
C-C,[CH2]C(C)(C)C=C + [CH3],89.8
C-C,C=C[C](C)CC + [CH3],73.0
C-C,C=C[C](C)C + [CH2]C,71.6